Calculated forces (nN, ±0.014) and positions (pm), a distorted molecule. Atoms in the order of the SMILES, hydrogens last

# N#Cc1ccc(Cc2cccc(C3CC3)c2)cc1

Energy above the relaxed shape: 82 zJ

Forces:
N1 7.201 -3.539 -2.136
C2 -7.645 4.037 2.133
C3 0.984 -1.795 1.741
C4 1.257 0.550 -3.472
C5 -1.908 2.883 -0.715
C6 -0.310 -0.761 1.100
C7 1.565 0.989 3.628
C8 1.560 2.869 0.791
C9 0.752 -0.039 -2.562
C10 -0.496 -0.698 1.232
C11 0.153 0.924 2.661
C12 -0.591 -1.326 -3.178
C13 0.858 0.497 0.759
C14 0.034 0.603 -0.861
C15 -1.891 -3.123 0.397
C16 -0.505 -1.155 -1.155
C17 0.268 0.205 -1.032
C18 -1.647 1.510 -0.847
H19 -0.424 -0.249 1.090
H20 0.872 -1.559 0.931
H21 -0.812 0.472 -1.090
H22 -0.658 -2.350 -1.710
H23 -0.136 -0.070 -0.010
H24 -0.228 -0.290 -0.384
H25 -0.005 0.194 -0.159
H26 -0.252 -0.352 0.594
H27 0.307 0.501 -0.174
H28 -0.553 -0.542 0.097
H29 0.392 1.901 0.006
H30 1.511 0.671 -0.488
H31 -0.368 0.026 1.453
H32 -0.050 -0.177 0.599
H33 0.767 -0.808 0.763

Positions:
N1 613.2 -84.9 -194.5
C2 515.8 -38.3 -165.7
C3 391.1 24.3 -127.5
C4 322.0 105.3 -213.2
C5 201.1 159.2 -179.3
C6 147.2 140.3 -53.4
C7 16.2 207.4 -13.6
C8 -72.7 118.7 75.2
C9 -88.9 148.4 214.2
C10 -167.5 66.0 289.4
C11 -230.6 -45.7 231.2
C12 -214.8 -72.1 99.3
C13 -284.7 -189.5 38.4
C14 -337.6 -186.8 -100.4
C15 -216.9 -268.7 -69.9
C16 -134.9 11.6 19.4
C17 216.5 55.8 35.7
C18 337.9 -3.5 -0.5
H19 364.3 126.0 -313.1
H20 150.0 231.4 -248.3
H21 -35.1 236.8 -102.1
H22 41.5 303.6 46.8
H23 -37.3 233.6 256.8
H24 -177.4 87.0 395.8
H25 -289.5 -112.2 293.4
H26 -343.3 -246.5 107.3
H27 -325.5 -96.6 -157.1
H28 -430.1 -235.6 -121.7
H29 -231.6 -379.6 -67.9
H30 -122.7 -237.5 -104.5
H31 -119.7 -7.4 -89.2
H32 172.4 35.7 131.3
H33 387.3 -68.1 67.0